Computed reaction enthalpies from bond strengths (isolated molecules, 298.15 K, bond dissociation enthalpies in kcal/mol, ±0.5 kcal/mol)

COC(=O)c1nnon1 + [H][H] (hydrogen) → O=Cc1nnon1 + CO (methanol)
Broken: C-O in COC(=O)c1nnon1 101.4, H-H in [H][H] (hydrogen) 104.1
Formed: C-H in O=Cc1nnon1 92.8, O-H in CO (methanol) 104.7
ΔH = 205.5 - 197.5 = 8.0 kcal/mol

COC(=O)c1occ2nnccc12 + ClCl (chlorine) → Cl (hydrogen chloride) + O=C(OCCl)c1occ2nnccc12
Broken: H-C in COC(=O)c1occ2nnccc12 99.5, Cl-Cl in ClCl (chlorine) 57.8
Formed: H-Cl in Cl (hydrogen chloride) 103.0, C-Cl in O=C(OCCl)c1occ2nnccc12 81.9
ΔH = 157.3 - 184.9 = -27.6 kcal/mol